## Conformers, calculated (isolated molecules, atoms numbered as in the SMILES, hydrogens last, ±0.004 eV)

### CCO[C@@H]1CCC[C@H](NC(=O)[C@@H]2CCC[C@@H]3CS[C@H](O)C[C@@H]32)C1

conformer: shape | energy above the lowest (eV)
1: C1-C2-O3-C4 167°; C2-O3-C4-C5 -161°; C7-C8-N9-C10 84°; C8-N9-C10-O11 5°; N9-C10-C12-C13 -11°; hydrogen bond N9-H···O3 2.11 Å | 0.000
2: C1-C2-O3-C4 71°; C2-O3-C4-C5 -107°; C7-C8-N9-C10 73°; C8-N9-C10-O11 4°; N9-C10-C12-C13 160°; hydrogen bond N9-H···O3 1.98 Å | 0.034
3: C1-C2-O3-C4 63°; C2-O3-C4-C5 -180°; C7-C8-N9-C10 79°; C8-N9-C10-O11 9°; N9-C10-C12-C13 -164° | 0.169
4: C1-C2-O3-C4 -86°; C2-O3-C4-C5 -87°; C7-C8-N9-C10 138°; C8-N9-C10-O11 -14°; N9-C10-C12-C13 -79°; hydrogen bond N9-H···O3 2.11 Å | 0.201
5: C1-C2-O3-C4 -83°; C2-O3-C4-C5 -84°; C7-C8-N9-C10 82°; C8-N9-C10-O11 8°; N9-C10-C12-C13 -160° | 0.224

### C=C(C=O)CO/C=C/c1ccc(OC)cc1

1: C1-C2-C3-O4 -180°; C1-C2-C5-O6 0°; C2-C5-O6-C7 -178°; C5-O6-C7-C8 -1°; C7-C8-C9-C10 -22° | 0.000
2: C1-C2-C3-O4 -180°; C1-C2-C5-O6 1°; C2-C5-O6-C7 82°; C5-O6-C7-C8 -6°; C7-C8-C9-C10 157° | 0.030
3: C1-C2-C3-O4 -180°; C1-C2-C5-O6 3°; C2-C5-O6-C7 80°; C5-O6-C7-C8 -5°; C7-C8-C9-C10 25° | 0.043
4: C1-C2-C3-O4 180°; C1-C2-C5-O6 3°; C2-C5-O6-C7 78°; C5-O6-C7-C8 -169°; C7-C8-C9-C10 14° | 0.069
5: C1-C2-C3-O4 174°; C1-C2-C5-O6 101°; C2-C5-O6-C7 177°; C5-O6-C7-C8 0°; C7-C8-C9-C10 162° | 0.091

### CCOCSc1oc(C)c2c1C[C@@H](C(F)F)S2

1: C1-C2-O3-C4 -177°; C2-O3-C4-S5 -72°; O3-C4-S5-C6 -69°; C4-S5-C6-O7 -102°; C12-C13-C14-F15 -60° | 0.000
2: C1-C2-O3-C4 178°; C2-O3-C4-S5 69°; O3-C4-S5-C6 61°; C4-S5-C6-O7 74°; C12-C13-C14-F15 50° | 0.026
3: C1-C2-O3-C4 174°; C2-O3-C4-S5 70°; O3-C4-S5-C6 -101°; C4-S5-C6-O7 92°; C12-C13-C14-F15 -180° | 0.085
4: C1-C2-O3-C4 80°; C2-O3-C4-S5 73°; O3-C4-S5-C6 66°; C4-S5-C6-O7 103°; C12-C13-C14-F15 -62° | 0.086
5: C1-C2-O3-C4 177°; C2-O3-C4-S5 73°; O3-C4-S5-C6 74°; C4-S5-C6-O7 100°; C12-C13-C14-F15 63° | 0.090

### COC(CCl)(OC)[Si](C)(C)C

1: C1-O2-C3-C4 58°; O2-C3-C4-Cl5 171°; O2-C3-O6-C7 -62°; O2-C3-Si8-C9 37° | 0.000
2: C1-O2-C3-C4 -177°; O2-C3-C4-Cl5 -44°; O2-C3-O6-C7 59°; O2-C3-Si8-C9 80° | 0.067
3: C1-O2-C3-C4 53°; O2-C3-C4-Cl5 56°; O2-C3-O6-C7 -179°; O2-C3-Si8-C9 -153° | 0.133
4: C1-O2-C3-C4 60°; O2-C3-C4-Cl5 158°; O2-C3-O6-C7 163°; O2-C3-Si8-C9 163° | 0.187

### C[Si](C)(C)[C@@]12NCC[C@@H]1CCS2

1: C1-Si2-C5-N6 58° | 0.000
2: C1-Si2-C5-N6 69° | 0.077
3: C1-Si2-C5-N6 71° | 0.186

### C=C[C@@]1(S(C)(=O)=O)[C@@H](C(C)(C)C)C[C@H]1Sc1nsc(SC)n1

1: C1-C2-C3-S4 -39°; C2-C3-S4-C5 -52°; C3-C8-C9-C10 52°; C13-C14-S15-C16 -173°; C14-S15-C16-N17 0° | 0.000
2: C1-C2-C3-S4 94°; C2-C3-S4-C5 -60°; C3-C8-C9-C10 -75°; C13-C14-S15-C16 -156°; C14-S15-C16-N17 -5° | 0.078
3: C1-C2-C3-S4 66°; C2-C3-S4-C5 59°; C3-C8-C9-C10 171°; C13-C14-S15-C16 -166°; C14-S15-C16-N17 -163° | 0.097
4: C1-C2-C3-S4 70°; C2-C3-S4-C5 57°; C3-C8-C9-C10 170°; C13-C14-S15-C16 -71°; C14-S15-C16-N17 -3° | 0.129
5: C1-C2-C3-S4 58°; C2-C3-S4-C5 48°; C3-C8-C9-C10 71°; C13-C14-S15-C16 -79°; C14-S15-C16-N17 1° | 0.170